Interaction energies, calculated (isolated molecules, molecules kept rigid in the shapes that they have in contact, zero with the same shapes far apart, ±0.004 eV)

**CO/C=C/OC and C#N (hydrogen cyanide), O···H**

{"distance_angstrom": 1.63, "energy_ev": -0.069}
{"distance_angstrom": 1.83, "energy_ev": -0.185}
{"distance_angstrom": 2.03, "energy_ev": -0.210}
{"distance_angstrom": 2.23, "energy_ev": -0.197}
{"distance_angstrom": 2.43, "energy_ev": -0.171}
{"distance_angstrom": 2.73, "energy_ev": -0.131}
{"distance_angstrom": 3.03, "energy_ev": -0.099}
{"distance_angstrom": 3.53, "energy_ev": -0.063}
{"distance_angstrom": 4.03, "energy_ev": -0.042}
{"distance_angstrom": 5.03, "energy_ev": -0.022}
{"distance_angstrom": 6.03, "energy_ev": -0.013}
{"distance_angstrom": 8.03, "energy_ev": -0.006}

**[C-]#[N+]CBr and Oc1ccccc1 (phenol), C···H**

{"distance_angstrom": 1.72, "energy_ev": -0.133}
{"distance_angstrom": 1.92, "energy_ev": -0.245}
{"distance_angstrom": 2.12, "energy_ev": -0.270}
{"distance_angstrom": 2.32, "energy_ev": -0.256}
{"distance_angstrom": 2.52, "energy_ev": -0.227}
{"distance_angstrom": 2.82, "energy_ev": -0.180}
{"distance_angstrom": 3.12, "energy_ev": -0.139}
{"distance_angstrom": 3.62, "energy_ev": -0.091}
{"distance_angstrom": 4.12, "energy_ev": -0.061}
{"distance_angstrom": 5.12, "energy_ev": -0.030}
{"distance_angstrom": 6.12, "energy_ev": -0.016}
{"distance_angstrom": 8.12, "energy_ev": -0.008}